Electron affinities of radicals, calculated (gas phase, 298.15 K, machine-learned potential, ±0.02 eV)

radical: anion; electron affinity (eV)
[C]#CCC(=O)C=CC(N)O: [C-]#CCC(=O)C=CC(N)O; 3.446
C#C[CH]C(=O)C=CC(N)O: C#C[CH-]C(=O)C=CC(N)O; 2.700
C#CCC(=O)C=CC([NH])O: C#CCC(=O)C=CC([NH-])O; 2.120
C#CCC(=O)C=CC(N)[O]: C#CCC(=O)C=CC(N)[O-]; 2.736
[C]#CCC(O)C=CC(=O)F: [C-]#CCC(O)C=CC(=O)F; 3.672
C#CCC([O])C=CC(=O)F: C#CCC([O-])C=CC(=O)F; 3.025
[C]#CCC(O)C=CC(=O)c1ccc(C#N)cc1: [C-]#CCC(O)C=CC(=O)c1ccc(C#N)cc1; 3.912
C#CCC([O])C=CC(=O)c1ccc(C#N)cc1: C#CCC([O-])C=CC(=O)c1ccc(C#N)cc1; 3.052